Isomers (computed, isolated molecules, 298.15 K)

C7H9NO2 (±1.9 kJ/mol):

isomer                 relative enthalpy (kJ/mol)
CC#CCC(=O)NC(C)=O      0
NCc1ccc([C@@H]2CO2)o1  124
C#CCC(=O)/N=C/CCO      151

C5H6N2O5 (±0.9 kJ/mol):

isomer                                   relative enthalpy (kJ/mol)
O=C1NC(=O)[C@@H]([N+](=O)[O-])[C@@H]1CO  0
O=C1NC(=O)[C@H](CO)[C@@H]1[N+](=O)[O-]   6

C11H19N3O2S (±1.1 kJ/mol):

isomer                                    relative enthalpy (kJ/mol)
CNc1nsc([C@@H](O)[C@@H]2CCCCO[C@@H]2C)n1  0
CNc1nsc([C@@H](O)[C@H]2CCCCO[C@H]2C)n1    11
CNc1nsc([C@@H](O)[C@@H]2CCCCO[C@H]2C)n1   15
CNc1nsc([C@@H](O)[C@H]2CCCCO[C@@H]2C)n1   15

C5H5FN2O2 (±0.8 kJ/mol):

isomer             relative enthalpy (kJ/mol)
N#CCCC(=O)O/N=C\F  0
N#CCCC(=O)O/N=C/F  6

C8H11F2N3 (±2 kJ/mol):

isomer                   relative enthalpy (kJ/mol)
CC(C)(CC(F)F)c1nccnn1    0
CC(C)(C)c1cnnc(C(F)F)n1  5
CC(C)(CC(F)F)c1cncnn1    7
CC(C)Cc1cnc(C(F)F)nn1    13

C8H15BN2O5 (±1.1 kJ/mol):

isomer                                  relative enthalpy (kJ/mol)
CC(=O)[C@@H]1CNCN[C@H](C(=O)OB(O)O)C1   0
CC(=O)[C@@H]1CNCN[C@@H](C(=O)OB(O)O)C1  1